# Bond dissociation enthalpies, calculated (isolated molecules, 298.15 K, machine-learned potential, ±0.02 eV)

## CC(C)CC(CN)=NO

| bond | radicals formed | bond dissociation enthalpy (eV) |
| --- | --- | --- |
| C-H | [CH2]C(C)CC(CN)=NO + hydrogen atom ([H]) | 4.418 |
| N-H | CC(C)CC(C[NH])=NO + hydrogen atom ([H]) | 4.364 |
| C-H | C[C](C)CC(CN)=NO + hydrogen atom ([H]) | 4.212 |
| C-C | [CH2]C(C)C + NC[C]=NO | 4.186 |
| C-C | methyl radical ([CH3]) + C[CH]CC(CN)=NO | 3.846 |
| C-C | CC(C)C[C]=NO + [CH2]N | 3.845 |
| C-H | CC(C)[CH]C(CN)=NO + hydrogen atom ([H]) | 3.816 |
| O-H | CC(C)CC(CN)=N[O] + hydrogen atom ([H]) | 3.660 |
| C-H | CC(C)CC([CH]N)=NO + hydrogen atom ([H]) | 3.378 |
| C-C | isopropyl radical (C[CH]C) + [CH2]C(CN)=NO | 3.265 |
| C-N | [CH2]C(CC(C)C)=NO + amino radical ([NH2]) | 3.151 |
| N-O | CC(C)CC(=[N])CN + hydroxyl radical ([OH]) | 2.683 |

## Sc1ccnc(S)n1

| bond | radicals formed | bond dissociation enthalpy (eV) |
| --- | --- | --- |
| C-H | Sc1[c]cnc(S)n1 + hydrogen atom ([H]) | 5.014 |
| C-H | Sc1c[c]nc(S)n1 + hydrogen atom ([H]) | 4.663 |
| S-H | [S]c1nccc(S)n1 + hydrogen atom ([H]) | 3.890 |
| S-H | [S]c1ccnc(S)n1 + hydrogen atom ([H]) | 3.877 |
| C-S | Sc1ccn[c]n1 + sulfanyl radical ([SH]) | 3.788 |
| C-S | sulfanyl radical ([SH]) + Sc1n[c]ccn1 | 3.714 |

## CC(=O)CC=CC(=O)CS(C)(=O)=O

| bond | radicals formed | bond dissociation enthalpy (eV) |
| --- | --- | --- |
| C-H | CC(=O)CC=[C]C(=O)CS(C)(=O)=O + hydrogen atom ([H]) | 4.798 |
| C-H | CC(=O)C[C]=CC(=O)CS(C)(=O)=O + hydrogen atom ([H]) | 4.658 |
| C-H | [CH2]S(=O)(=O)CC(=O)C=CCC(C)=O + hydrogen atom ([H]) | 4.536 |
| C-C | [CH]=CCC(C)=O + CS(=O)(=O)C[C]=O | 4.349 |
| C-H | CC(=O)CC=CC(=O)[CH]S(C)(=O)=O + hydrogen atom ([H]) | 4.304 |
| C-H | [CH2]C(=O)CC=CC(=O)CS(C)(=O)=O + hydrogen atom ([H]) | 4.185 |
| C-C | [CH2]C(C)=O + [CH]=CC(=O)CS(C)(=O)=O | 4.177 |
| C-C | CC(=O)CC=C[C]=O + [CH2]S(C)(=O)=O | 3.730 |
| C-C | methyl radical ([CH3]) + CS(=O)(=O)CC(=O)C=CC[C]=O | 3.704 |
| C-H | CC(=O)[CH]C=CC(=O)CS(C)(=O)=O + hydrogen atom ([H]) | 3.500 |
| C-S | CC(=O)CC=CC(=O)C[S](=O)=O + methyl radical ([CH3]) | 3.213 |
| C-S | [CH2]C(=O)C=CCC(C)=O + C[S](=O)=O | 2.853 |
| C-C | acetyl radical (C[C]=O) + [CH2]C=CC(=O)CS(C)(=O)=O | 2.850 |

## C=CCN=CCC1CC1

| bond | radicals formed | bond dissociation enthalpy (eV) |
| --- | --- | --- |
| C-H | [CH]=CCN=CCC1CC1 + hydrogen atom ([H]) | 4.836 |
| C-H | C=CCN=CCC1[CH]C1 + hydrogen atom ([H]) | 4.714 |
| C-H | C=[C]CN=CCC1CC1 + hydrogen atom ([H]) | 4.710 |
| C-H | C=CCN=CC[C]1CC1 + hydrogen atom ([H]) | 4.619 |
| C-H | C=CCN=[C]CC1CC1 + hydrogen atom ([H]) | 4.202 |
| C-C | vinyl radical ([CH]=C) + [CH2]N=CCC1CC1 | 3.841 |
| C-C | [CH2]C=NCC=C + [CH]1CC1 | 3.789 |
| C-C | [CH]=NCC=C + [CH2]C1CC1 | 3.784 |
| C-H | C=CCN=C[CH]C1CC1 + hydrogen atom ([H]) | 3.680 |
| C-H | C=C[CH]N=CCC1CC1 + hydrogen atom ([H]) | 3.299 |
| C-N | allyl radical ([CH2]C=C) + [N]=CCC1CC1 | 2.593 |

## OB(O)CC#COC(F)(F)F

| bond | radicals formed | bond dissociation enthalpy (eV) |
| --- | --- | --- |
| B-O | hydroxyl radical ([OH]) + O[B]CC#COC(F)(F)F | 6.536 |
| C-F | OB(O)CC#CO[C](F)F + fluorine atom ([F]) | 5.544 |
| C-C | [CH2]B(O)O + [C]#COC(F)(F)F | 5.238 |
| O-H | [O]B(O)CC#COC(F)(F)F + hydrogen atom ([H]) | 5.056 |
| C-O | [C]#CCB(O)O + [O]C(F)(F)F | 5.034 |
| C-B | O[B]O + [CH2]C#COC(F)(F)F | 4.165 |
| C-H | OB(O)[CH]C#COC(F)(F)F + hydrogen atom ([H]) | 3.773 |
| C-O | [O]C#CCB(O)O + F[C](F)F | 2.766 |

## CCC1CCCC1C(C)(C)C

| bond | radicals formed | bond dissociation enthalpy (eV) |
| --- | --- | --- |
| C-H | [CH2]C(C)(C)C1CCCC1CC + hydrogen atom ([H]) | 4.421 |
| C-H | [CH2]CC1CCCC1C(C)(C)C + hydrogen atom ([H]) | 4.383 |
| C-H | C[CH]C1CCCC1C(C)(C)C + hydrogen atom ([H]) | 4.264 |
| C-H | CCC1[CH]CCC1C(C)(C)C + hydrogen atom ([H]) | 4.262 |
| C-H | CCC1C[CH]CC1C(C)(C)C + hydrogen atom ([H]) | 4.262 |
| C-H | CCC1CC[CH]C1C(C)(C)C + hydrogen atom ([H]) | 4.186 |
| C-H | CCC1CCC[C]1C(C)(C)C + hydrogen atom ([H]) | 4.168 |
| C-H | CC[C]1CCCC1C(C)(C)C + hydrogen atom ([H]) | 4.137 |
| C-C | methyl radical ([CH3]) + [CH2]C1CCCC1C(C)(C)C | 3.864 |
| C-C | CCC1CCCC1[C](C)C + methyl radical ([CH3]) | 3.719 |
| C-C | ethyl radical ([CH2]C) + CC(C)(C)C1[CH]CCC1 | 3.661 |
| C-C | CCC1[CH]CCC1 + tert-butyl radical (C[C](C)C) | 3.541 |

## CSc1cccc(CC2CO2)c1

| bond | radicals formed | bond dissociation enthalpy (eV) |
| --- | --- | --- |
| C-H | CSc1cc[c]c(CC2CO2)c1 + hydrogen atom ([H]) | 4.911 |
| C-H | CSc1[c]ccc(CC2CO2)c1 + hydrogen atom ([H]) | 4.905 |
| C-H | CSc1[c]c(CC2CO2)ccc1 + hydrogen atom ([H]) | 4.889 |
| C-H | CSc1c[c]cc(CC2CO2)c1 + hydrogen atom ([H]) | 4.877 |
| C-H | CSc1cccc(CC2[CH]O2)c1 + hydrogen atom ([H]) | 4.511 |
| C-H | CSc1cccc(C[C]2CO2)c1 + hydrogen atom ([H]) | 4.488 |
| C-C | CSc1c[c]ccc1 + [CH2]C1CO1 | 4.385 |
| C-H | [CH2]Sc1cccc(CC2CO2)c1 + hydrogen atom ([H]) | 4.096 |
| C-H | CSc1cccc([CH]C2CO2)c1 + hydrogen atom ([H]) | 3.867 |
| C-S | C[S] + [c]1cccc(CC2CO2)c1 | 3.764 |
| C-C | [CH2]c1cccc(SC)c1 + [CH]1CO1 | 3.669 |
| C-S | methyl radical ([CH3]) + [S]c1cccc(CC2CO2)c1 | 2.927 |

## CSC1CCC(Cc2ccccc2)CNC1

| bond | radicals formed | bond dissociation enthalpy (eV) |
| --- | --- | --- |
| C-H | CSC1CCC(Cc2cc[c]cc2)CNC1 + hydrogen atom ([H]) | 4.894 |
| C-H | CSC1CCC(Cc2c[c]ccc2)CNC1 + hydrogen atom ([H]) | 4.873 |
| C-H | CSC1CCC(Cc2[c]cccc2)CNC1 + hydrogen atom ([H]) | 4.869 |
| C-C | [CH2]C1CCC(SC)CNC1 + phenyl radical ([c]1ccccc1) | 4.476 |
| C-H | CSC1C[CH]C(Cc2ccccc2)CNC1 + hydrogen atom ([H]) | 4.162 |
| C-H | CSC1[CH]CC(Cc2ccccc2)CNC1 + hydrogen atom ([H]) | 4.127 |
| N-H | CSC1CCC(Cc2ccccc2)C[N]C1 + hydrogen atom ([H]) | 4.097 |
| C-H | CSC1CC[C](Cc2ccccc2)CNC1 + hydrogen atom ([H]) | 4.073 |
| C-H | [CH2]SC1CCC(Cc2ccccc2)CNC1 + hydrogen atom ([H]) | 4.018 |
| C-H | CS[C]1CCC(Cc2ccccc2)CNC1 + hydrogen atom ([H]) | 3.968 |
| C-H | CSC1CCC(Cc2ccccc2)[CH]NC1 + hydrogen atom ([H]) | 3.965 |
| C-H | CSC1[CH]NCC(Cc2ccccc2)CC1 + hydrogen atom ([H]) | 3.926 |
| C-H | CSC1CCC([CH]c2ccccc2)CNC1 + hydrogen atom ([H]) | 3.840 |
| C-C | CSC1CC[CH]CNC1 + benzyl radical ([CH2]c1ccccc1) | 3.253 |
| C-S | methyl radical ([CH3]) + [S]C1CCC(Cc2ccccc2)CNC1 | 3.160 |
| C-S | C[S] + [CH]1CCC(Cc2ccccc2)CNC1 | 3.077 |